**Computed reaction enthalpies from bond strengths (gas phase, 298.15 K, bond dissociation enthalpies in kcal/mol, ±0.5 kcal/mol)**

CC(=O)OCC(=O)OCC=O + CCl -> CCC(=O)OCC=O + CC(=O)OCl; broken C-O in CC(=O)OCC(=O)OCC=O 83.1, C-Cl in CCl 83.6; formed C-C in CCC(=O)OCC=O 86.9, O-Cl in CC(=O)OCl 47.0; ΔH 166.7 - 133.9 = 32.8 kcal/mol

CC(=O)OCC(=O)OCCO + O -> CC(=O)OCC(=O)O + OCCO; broken C-O in CC(=O)OCC(=O)OCCO 101.9, O-H in O 118.6; formed C-O in CC(=O)OCC(=O)O 109.2, O-H in OCCO 105.5; ΔH 220.5 - 214.7 = 5.8 kcal/mol

CC(=O)OCC(=O)OCCl + CCl -> CCC(=O)OCCl + CC(=O)OCl; broken C-O in CC(=O)OCC(=O)OCCl 80.8, C-Cl in CCl 83.6; formed C-C in CCC(=O)OCCl 85.9, O-Cl in CC(=O)OCl 47.0; ΔH 164.4 - 132.9 = 31.5 kcal/mol